Calculated tautomeric equilibria (isolated molecules, 298.15 K, machine-learned potential, ±1.7 kJ/mol)

| tautomer A | tautomer B | ΔH (A to B) (kJ/mol) | ΔG (A to B) (kJ/mol) |
| --- | --- | --- | --- |
| C[N+](C)([O-])CC[N+](=O)[O-] | C[N+](C)([O-])CC=[N+]([O-])O | 19.3 | 23.3 |